# Isomers (calculated, gas phase, 298.15 K)

## C10H19N3O (±0.6 kcal/mol)

isomer: relative enthalpy (kcal/mol)
CCOCC(C)(C)n1cc(CC)nn1: 38.0
CC(=O)N[C@@H]1CC[C@@H]2NCNC[C@H]2C1: 0.0

## C3H8N2O4S (±0.5 kcal/mol)

CN(CS(C)(=O)=O)[N+](=O)[O-]: 96.8
CS(=O)(=O)[C@@H](N)C[N+](=O)[O-]: 78.6
CCS(=O)(=O)NC[N+](=O)[O-]: 75.2
NCS(=O)(=O)NCC(=O)O: 6.1
CS(=O)(=O)N(CN)C(=O)O: 0.0

## C14H21F3O2S (±0.3 kcal/mol)

C=C[C@@H]1COCS[C@@H]2CCCCC[C@H](OC(F)(F)F)[C@H]12: 3.5
C=C[C@@H]1COCS[C@@H]2CCCCC[C@H](OC(F)(F)F)[C@@H]12: 2.0
C=C[C@@H]1COCS[C@@H]2CCCCC[C@@H](OC(F)(F)F)[C@@H]12: 0.4
C=C[C@@H]1COCS[C@@H]2CCCCC[C@@H](OC(F)(F)F)[C@H]12: 0.0

## C7H10O2 (±0.19 kcal/mol)

C=CC/C(O)=C\C(C)=O: 9.4
C=CC/C(O)=C/C(C)=O: 0.0

## C11H18BrN3O2 (±0.3 kcal/mol)

CO[C@@H](CN)[C@@H]1c2nnoc2CC[C@H](C)[C@H]1Br: 5.0
CO[C@@H](CN)[C@H]1c2nnoc2CC[C@@H](C)[C@@H]1Br: 3.2
CO[C@@H](CN)[C@@H]1c2nnoc2CC[C@@H](C)[C@@H]1Br: 1.1
CO[C@@H](CN)[C@@H]1c2nnoc2CC[C@@H](C)[C@H]1Br: 0.0

## C13H13FN4O2 (±0.3 kcal/mol)

CC(C)c1cc2c(F)nccc2nc1/C=N\OC(N)=O: 0.9
CC(C)c1cc2c(F)nccc2nc1/C=N/OC(N)=O: 0.0

## C10H14N2 (±0.2 kcal/mol)

CN(C)/C=N\Cc1ccccc1: 8.0
CN(C)/C=N/Cc1ccccc1: 0.0

## C14H21N (±0.2 kcal/mol)

CC(C)(C)c1cccc(/C=C\CCN)c1: 1.1
CC(C)(C)c1cccc(/C=C/CCN)c1: 0.0